Calculated conformers (gas phase, atoms numbered as in the SMILES, hydrogens last, from a machine-learned potential, ±0.1 kcal/mol):

**O=C1OC[C@H](c2ccco2)[C@H]1[N+](=O)[O-]**

conformer	shape	ΔE (kcal/mol)
1	C4-C5-C6-C7 125°; C5-C11-N12-O13 -138°	0.00
2	C4-C5-C6-C7 120°; C5-C11-N12-O13 -134°	1.31

**O=C1OC[C@H](c2ccco2)[C@@H]1[N+](=O)[O-]**

conformer	shape	ΔE (kcal/mol)
1	C4-C5-C6-C7 -31°; C5-C11-N12-O13 -69°	0.00
2	C4-C5-C6-C7 133°; C5-C11-N12-O13 -79°	0.74
3	C4-C5-C6-C7 -143°; C5-C11-N12-O13 -60°	1.02
4	C4-C5-C6-C7 -18°; C5-C11-N12-O13 -77°	2.87
5	C4-C5-C6-C7 146°; C5-C11-N12-O13 -80°	2.90

**O=C1OC[C@H](c2ccco2)[C@H]1c1ccco1**

conformer	shape	ΔE (kcal/mol)
1	C4-C5-C6-C7 124°; C5-C11-C12-C13 -125°	0.00
2	C4-C5-C6-C7 -125°; C5-C11-C12-C13 -132°	0.75
3	C4-C5-C6-C7 122°; C5-C11-C12-C13 125°	1.52

**O=C1OC[C@H](c2ccco2)[C@H]1c1ccncc1**

conformer	shape	ΔE (kcal/mol)
1	C4-C5-C6-C7 121°; C5-C11-C12-C13 -88°	0.00
2	C4-C5-C6-C7 -121°; C5-C11-C12-C13 -4°	1.13
3	C4-C5-C6-C7 -60°; C5-C11-C12-C13 -87°	1.76